Binding of pairs of molecules, calculated (gas phase, best geometry found, against the relaxed molecules far apart, ±0.4 kJ/mol):

| pair | energy gained on contact (kJ/mol) | closest contact |
| --- | --- | --- |
| C1CCCC1 (cyclopentane) with S=C=S (carbon disulfide) | 11 | H···C 2.90 Å |
| C=C=CS with CC#N (acetonitrile) | 18 | H···N 2.51 Å |
| O=C(O)OCF with Cl (hydrogen chloride) | 21 | O···H 1.96 Å |
| CS[SiH2]C[SiH3] with CN(C)C (trimethylamine) | 21 | H···H 2.35 Å |
| OCOB(O)O with CO (methanol) | 32 | H···O 1.97 Å |
| CP(C)C=S with O=c1cc[nH]c(=O)[nH]1 (uracil) | 41 | H···O 2.17 Å |
| c1cc[nH+]cc1 (pyridinium) with CC(C)=O (acetone) | 91 | H···O 1.66 Å |
| [Cl-] (chloride) with O=c1cc[nH]c(=O)[nH]1 (uracil) | 129 | Cl···H 2.05 Å |

18
C1CCCC1 and S=C=S, energy gained on contact 11 kJ/mol
C -0.971 0.645 0.876
C -0.046 1.159 -0.256
C 0.124 -0.024 -1.226
C -1.093 -0.908 -0.956
C -1.217 -0.837 0.564
H -1.917 1.185 0.861
H -0.534 0.792 1.863
H 0.913 1.506 0.126
H -0.508 2.004 -0.767
H 0.206 0.293 -2.265
H 1.030 -0.582 -0.981
H -0.981 -1.923 -1.335
H -1.981 -0.471 -1.419
H -0.432 -1.450 1.014
H -2.174 -1.195 0.941
S 2.391 -0.540 2.228
C 3.198 -0.065 0.989
S 3.991 0.413 -0.257

14
C=C=CS and CC#N, energy gained on contact 18 kJ/mol
C 2.146 -0.919 -0.514
C 1.635 0.003 0.259
C 1.112 0.940 1.004
S 0.542 2.512 0.423
H 1.508 -1.656 -0.985
H 3.212 -0.961 -0.695
H 0.992 0.811 2.071
H 0.858 2.310 -0.861
C -2.245 -0.192 0.178
C -1.527 -1.115 -0.693
N -0.961 -1.848 -1.384
H -1.763 0.783 0.157
H -3.274 -0.097 -0.157
H -2.235 -0.570 1.197

11
O=C(O)OCF and Cl, energy gained on contact 21 kJ/mol
O -0.897 -0.634 -0.589
C 0.162 -1.130 -0.307
O 0.508 -2.386 -0.557
O 1.189 -0.526 0.294
C 0.955 0.804 0.690
F 0.241 0.803 1.846
H -0.249 -2.798 -0.989
H 0.393 1.344 -0.066
H 1.935 1.227 0.879
Cl -2.327 2.255 -0.628
H -1.908 1.041 -0.574